# Calculated reaction energies (gas phase, 298.15 K, machine-learned potential, ±2 kJ/mol)

reaction: reaction enthalpy (kJ/mol), ΔG (kJ/mol), log10 K
C=COCCC1CC=CCC1 -> C=CCCOC=C + 1,3-butadiene (C=CC=C): 167, 104, -18.2
C=COCCC(Br)CBr -> C=CCCOC=C + bromine (BrBr): 119, 73, -12.9
C=COCC(Br)CBr -> C=CCOC=C + bromine (BrBr): 124, 77, -13.4
C=CCOC1CC=CCC1 -> C=CCOC=C + 1,3-butadiene (C=CC=C): 156, 96, -16.8
C=CCOC(Br)C(C)Br -> C=CCOC=CC + bromine (BrBr): 130, 82, -14.3
C=CC(Cl)OC=CC + hydrogen chloride (Cl) -> C=CCOC=CC + chlorine (ClCl): 132, 132, -23.2